Computed heats of reaction (gas phase, 298.15 K, ±0.7 kcal/mol)

| reaction | reaction enthalpy (kcal/mol) | Gibbs energy of reaction (kcal/mol) |
| --- | --- | --- |
| Fc1cncnc1 + chlorine (ClCl) → Fc1cnc(Cl)nc1 + hydrogen chloride (Cl) | -28.5 | -28.0 |
| Fc1ncc(C2CC2)cn1 + chlorine (ClCl) → Fc1ncc(C2(Cl)CC2)cn1 + hydrogen chloride (Cl) | -27.5 | -26.9 |
| Fc1ncc(S)cn1 + chlorine (ClCl) → Fc1ncc(S)c(Cl)n1 + hydrogen chloride (Cl) | -30.0 | -29.4 |
| N#Cc1cnc(-c2ccccc2)nc1 + chlorine (ClCl) → N#Cc1cnc(-c2ccccc2)nc1Cl + hydrogen chloride (Cl) | -29.4 | -29.2 |
| N#Cc1cnc(Br)nc1 + water (O) → NC(=O)c1cnc(Br)nc1 | -19.5 | -8.8 |
| N#Cc1cnc(C#N)nc1 + water (O) → N#Cc1ncc(C(N)=O)cn1 | -20.3 | -9.4 |
| N#Cc1cnc(C(=O)O)nc1 + methane (C) → hydrogen cyanide (C#N) + Cc1cnc(C(=O)O)nc1 | 3.0 | 2.0 |
| N#Cc1cnc(C(N)=O)nc1 + chlorine (ClCl) → N#Cc1cnc(C(N)=O)nc1Cl + hydrogen chloride (Cl) | -28.7 | -28.1 |
| N#Cc1cnc(Cc2ccccc2)nc1 + methane (C) → toluene (Cc1ccccc1) + Cc1ncc(C#N)cn1 | 2.3 | -1.5 |
| N#Cc1cnc(S)nc1 + nitric acid (O[N+](=O)[O-]) → N#Cc1cnc(S)nc1[N+](=O)[O-] + water (O) | -20.5 | -19.3 |
| N#Cc1cnc([N+](=O)[O-])nc1 + methane (C) → hydrogen cyanide (C#N) + Cc1cnc([N+](=O)[O-])nc1 | 2.3 | 0.9 |
| N#Cc1cncnc1 + water (O) → NC(=O)c1cncnc1 | -18.9 | -8.2 |